# Electron affinities of radicals, calculated (isolated molecules, 298.15 K, ±0.6 kcal/mol)

radical                                   anion                                      electron affinity (kcal/mol)
CC(=O)C1CCC(Br)CC1[NH]                    CC(=O)C1CCC(Br)CC1[NH-]                    37.1
CC(=O)[C]1CCC(Br)CC1N                     CC(=O)[C-]1CCC(Br)CC1N                     45.8
[CH2]C(=O)C1CCC(Br)CC1N                   [CH2-]C(=O)C1CCC(Br)CC1N                   52.4
N#CC([NH])(Cc1ccc([N+](=O)[O-])cc1)C1CC1  N#CC([NH-])(Cc1ccc([N+](=O)[O-])cc1)C1CC1  54.3
C#C[C](NC(=O)c1ccccc1)S(C)(=O)=O          C#C[C-](NC(=O)c1ccccc1)S(C)(=O)=O          58.6
C#CC(NC(=O)c1ccccc1)S([CH2])(=O)=O        C#CC(NC(=O)c1ccccc1)S([CH2-])(=O)=O        63.9
C#CC([N]C(=O)c1ccccc1)S(C)(=O)=O          C#CC([N-]C(=O)c1ccccc1)S(C)(=O)=O          88.1
[C]#CC(NC(=O)c1ccccc1)S(C)(=O)=O          [C-]#CC(NC(=O)c1ccccc1)S(C)(=O)=O          90.6